Bonds broken and formed (calculated, gas phase, 298.15 K, bond dissociation enthalpies in kcal/mol, machine-learned potential, ±0.5 kcal/mol)

N#Cc1nsnc1F + methane (C) -> Cc1nsnc1C#N + hydrogen fluoride (F)
Broken: C-F in N#Cc1nsnc1F 125.3, C-H in methane (C) 104.7
Formed: C-C in Cc1nsnc1C#N 109.2, F-H in hydrogen fluoride (F) 136.3
ΔH = 230.0 - 245.5 = -15.5 kcal/mol